## Computed enthalpies of isomers (gas phase, 298.15 K)

### C13H10N2O3S (±3 kJ/mol)

| isomer | ΔH relative to the lowest isomer listed (kJ/mol) |
| --- | --- |
| O=S(=O)(Nc1ccccc1)c1ccc2ncoc2c1 | 0 |
| O=S(=O)(Nc1ccc2ocnc2c1)c1ccccc1 | 2 |
| O=S(=O)(Nc1ccccn1)c1occ2ccccc12 | 82 |
| C#Cc1ccc(S)c(CO)c1OC(=O)c1c[nH]cn1 | 118 |

### C6H10O4 (±0.8 kJ/mol)

| isomer | ΔH relative to the lowest isomer listed (kJ/mol) |
| --- | --- |
| COC(=O)[C@@H]1CCO[C@H]1O | 0 |
| COC(=O)[C@@H]1CCO[C@@H]1O | 3 |

### C14H12N2O2S2 (±4 kJ/mol)

| isomer | ΔH relative to the lowest isomer listed (kJ/mol) |
| --- | --- |
| C#C[C@@H]1S[C@H](Oc2ccnc(C=O)c2C)SC[C@@H]1C#N | 0 |
| CS[C@@H]1COc2ncc(C#COCc3ccsn3)cc21 | 11 |

### C6H12N2O2 (±0.8 kJ/mol)

| isomer | ΔH relative to the lowest isomer listed (kJ/mol) |
| --- | --- |
| NC[C@@H]1C[C@H](C(N)=O)CO1 | 0 |
| NC[C@@H]1C[C@@H](C(N)=O)CO1 | 9 |

### C9H11NO (±0.9 kJ/mol)

| isomer | ΔH relative to the lowest isomer listed (kJ/mol) |
| --- | --- |
| C#CCC(=O)/N=C/C1CCC1 | 0 |
| C#CCC(=O)/N=C\C1CCC1 | 2 |

### C13H20FNO6 (±1.3 kJ/mol)

| isomer | ΔH relative to the lowest isomer listed (kJ/mol) |
| --- | --- |
| COC(=O)[C@@H]1NC[C@@H]([C@H](O)OC(=O)[C@@H]2CCCO2)C[C@@H]1F | 0 |
| COC(=O)[C@@H]1NC[C@@H]([C@@H](O)OC(=O)[C@H]2CCCO2)C[C@H]1F | 1 |
| COC(=O)[C@@H]1NC[C@H]([C@@H](O)OC(=O)[C@@H]2CCCO2)C[C@@H]1F | 2 |
| COC(=O)[C@@H]1NC[C@@H]([C@H](O)OC(=O)[C@H]2CCCO2)C[C@H]1F | 8 |

### C14H18O2S (±1.1 kJ/mol)

| isomer | ΔH relative to the lowest isomer listed (kJ/mol) |
| --- | --- |
| C#C[C@@H]1C[C@@H]2C[C@@H](S(C)(=O)=O)CC[C@]2(C#C)C1 | 0 |
| C#C[C@@H]1C[C@H]2C[C@@H](S(C)(=O)=O)CC[C@]2(C#C)C1 | 0 |
| C#C[C@@H]1C[C@@H]2C[C@H](S(C)(=O)=O)CC[C@@]2(C#C)C1 | 4 |
| C#C[C@@H]1C[C@H]2C[C@@H](S(C)(=O)=O)CC[C@@]2(C#C)C1 | 6 |

### C8H14O3S2 (±2 kJ/mol)

| isomer | ΔH relative to the lowest isomer listed (kJ/mol) |
| --- | --- |
| CC(=O)[C@@H]1CC[C@H](S(C)(=O)=O)SC1 | 0 |
| CS(=O)(=O)CSC(=O)CC1CCC1 | 85 |